Conformers of CP(C)[C@H]1CC[C@@H]2N[C@@H](NCc3cccnn3)C[C@H]2C1, computed (gas phase, atoms numbered as in the SMILES, hydrogens last, ±0.4 kJ/mol)

conformer: shape | ΔE (kJ/mol)
- 1: C1-P2-C4-C5 167°; N8-C9-N10-C11 -47°; C9-N10-C11-C12 79°; N10-C11-C12-C13 -144°; P2 on C4 equatorial; N8 on C7 equatorial; C18 on C19 equatorial | 0.0
- 2: C1-P2-C4-C5 -81°; N8-C9-N10-C11 -62°; C9-N10-C11-C12 -75°; N10-C11-C12-C13 -58°; P2 on C4 equatorial; N8 on C7 equatorial; C18 on C19 equatorial | 4.5
- 3: C1-P2-C4-C5 -51°; N8-C9-N10-C11 -62°; C9-N10-C11-C12 -75°; N10-C11-C12-C13 -57°; P2 on C4 equatorial; N8 on C7 equatorial; C18 on C19 equatorial | 4.6
- 4: C1-P2-C4-C5 72°; N8-C9-N10-C11 -162°; C9-N10-C11-C12 -81°; N10-C11-C12-C13 -59°; P2 on C4 equatorial; N8 on C7 equatorial; C18 on C19 equatorial | 6.0
- 5: C1-P2-C4-C5 68°; N8-C9-N10-C11 -75°; C9-N10-C11-C12 70°; N10-C11-C12-C13 -139°; P2 on C4 equatorial; N8 on C7 equatorial; C18 on C19 equatorial | 6.4